Calculated deprotonation enthalpies (isolated molecules, 298.15 K, ±0.02 eV):

O=C(O)C(=O)C[N+](=O)[O-]:

ion formed,atom,deprotonation enthalpy (eV)
O=C(O)C(=O)[CH-][N+](=O)[O-],C,13.645
O=C([O-])C(=O)C[N+](=O)[O-],O,13.880

C#CCC(=O)C=CCN:

ion formed,atom,deprotonation enthalpy (eV)
C#C[CH-]C(=O)C=CCN,C,14.904
[C-]#CCC(=O)C=CCN,C,16.052

C#CCC(=O)C=CCS:

ion formed,atom,deprotonation enthalpy (eV)
C#C[CH-]C(=O)C=CCS,C,14.766
C#CCC(=O)C=CC[S-],S,14.771
[C-]#CCC(=O)C=CCS,C,16.025

C#CCC=CC(=O)CF:

ion formed,atom,deprotonation enthalpy (eV)
C#CCC=CC(=O)[CH-]F,C,15.453
[C-]#CCC=CC(=O)CF,C,16.057

C#CCC=CC(=O)CS:

ion formed,atom,deprotonation enthalpy (eV)
C#CCC=CC(=O)C[S-],S,14.818
C#CCC=CC(=O)[CH-]S,C,15.084
[C-]#CCC=CC(=O)CS,C,16.004

C=CCC(=O)C=CCF:

ion formed,atom,deprotonation enthalpy (eV)
C=C[CH-]C(=O)C=CCF,C,14.894